Calculated enthalpies of isomers (gas phase, 298.15 K)

C9H9BN2O4 (±0.3 kcal/mol):

{"isomer": "O=[N+]([O-])c1ccc(/C=C/C=N\\B(O)O)cc1", "relative_enthalpy_kcal_per_mol": 1.0}
{"isomer": "O=[N+]([O-])c1ccc(/C=C\\C=N/B(O)O)cc1", "relative_enthalpy_kcal_per_mol": 4.4}
{"isomer": "O=[N+]([O-])c1ccc(/C=C/C=N/B(O)O)cc1", "relative_enthalpy_kcal_per_mol": 0.0}
{"isomer": "O=[N+]([O-])c1ccc(/C=C\\C=N\\B(O)O)cc1", "relative_enthalpy_kcal_per_mol": 3.1}

C10H7NOS (±0.6 kcal/mol):

{"isomer": "CSc1ccc2cc(C#N)oc2c1", "relative_enthalpy_kcal_per_mol": 0.0}
{"isomer": "CC#Cc1cc(-c2cccs2)no1", "relative_enthalpy_kcal_per_mol": 55.5}

C11H12 (±0.5 kcal/mol):

{"isomer": "c1c2c(cc3c1CC3)CCC2", "relative_enthalpy_kcal_per_mol": 0.0}
{"isomer": "C#Cc1ccc(CC)cc1C", "relative_enthalpy_kcal_per_mol": 12.6}
{"isomer": "C=Cc1cccc(C)c1C=C", "relative_enthalpy_kcal_per_mol": 3.9}
{"isomer": "C=Cc1ccccc1C1CC1", "relative_enthalpy_kcal_per_mol": 12.1}

C8H16SSi (±0.2 kcal/mol):

{"isomer": "C=CCS/C=C/[Si](C)(C)C", "relative_enthalpy_kcal_per_mol": 0.0}
{"isomer": "C=CCS/C=C\\[Si](C)(C)C", "relative_enthalpy_kcal_per_mol": 1.2}

C8H15ClO2 (±0.2 kcal/mol):

{"isomer": "CO[C@@H]1CC[C@@H](Cl)C[C@@H]1CO", "relative_enthalpy_kcal_per_mol": 1.1}
{"isomer": "CO[C@@H]1CC[C@@H](Cl)C[C@H]1CO", "relative_enthalpy_kcal_per_mol": 0.0}
{"isomer": "CO[C@@H]1CC[C@H](Cl)C[C@@H]1CO", "relative_enthalpy_kcal_per_mol": 0.4}
{"isomer": "CO[C@@H]1CC[C@H](Cl)C[C@H]1CO", "relative_enthalpy_kcal_per_mol": 1.3}

C15H16N2O5 (±0.3 kcal/mol):

{"isomer": "COC(=O)[C@H]1[C@@H](C(=O)c2cnc(C(C)=O)nc2)C[C@H]1C(C)=O", "relative_enthalpy_kcal_per_mol": 1.7}
{"isomer": "COC(=O)[C@@H]1[C@H](C(C)=O)C[C@H]1C(=O)c1cnc(C(C)=O)nc1", "relative_enthalpy_kcal_per_mol": 0.0}
{"isomer": "COC(=O)[C@@H]1[C@@H](C(=O)c2cnc(C(C)=O)nc2)C[C@H]1C(C)=O", "relative_enthalpy_kcal_per_mol": 0.2}
{"isomer": "COC(=O)[C@@H]1[C@@H](C(C)=O)C[C@@H]1C(=O)c1cnc(C(C)=O)nc1", "relative_enthalpy_kcal_per_mol": 0.8}

C12H24N2O2 (±0.3 kcal/mol):

{"isomer": "C[C@@H]1N(CCO)CO[C@H]2CCCC[C@@]21CN", "relative_enthalpy_kcal_per_mol": 2.6}
{"isomer": "C[C@@H]1N(CCO)CO[C@@H]2CCCC[C@@]12CN", "relative_enthalpy_kcal_per_mol": 0.0}
{"isomer": "C[C@@H]1N(CCO)CO[C@H]2CCCC[C@]21CN", "relative_enthalpy_kcal_per_mol": 4.8}
{"isomer": "C[C@@H]1N(CCO)CO[C@@H]2CCCC[C@]12CN", "relative_enthalpy_kcal_per_mol": 2.4}

C9H13O2P (±0.5 kcal/mol):

{"isomer": "C#CC/C(O)=C/C(=O)CP(C)C", "relative_enthalpy_kcal_per_mol": 39.1}
{"isomer": "CP(C)(=O)c1ccc(C2CC2)o1", "relative_enthalpy_kcal_per_mol": 0.0}
{"isomer": "C#CC/C=C/C(=O)OCP(C)C", "relative_enthalpy_kcal_per_mol": 48.8}
{"isomer": "OCC[P@@H]COc1ccccc1", "relative_enthalpy_kcal_per_mol": 22.3}
{"isomer": "C#CC[C@@H]1C(=O)OC[C@H]1P(C)C", "relative_enthalpy_kcal_per_mol": 33.6}
{"isomer": "CO[P@@H]Cc1ccc(OC)cc1", "relative_enthalpy_kcal_per_mol": 15.8}